## Geometry (computed, isolated molecules, Å, at the energy minimum)

17
C6H4N4O3
H -0.917 2.466 0.200
N 0.918 2.608 -4.527
H -1.318 0.943 2.466
C -0.845 0.661 1.542
H 0.446 -3.696 2.015
N 0.205 2.156 -2.312
H 0.723 -2.777 0.565
O 0.203 -0.600 0.018
C 0.480 0.829 -1.881
C -0.238 -1.788 2.097
N 0.599 2.347 -3.483
O 1.031 -0.010 -2.549
N 0.356 -2.843 1.496
O -0.689 -1.802 3.226
C -0.638 1.442 0.374
C -0.318 -0.565 1.270
C 0.001 0.629 -0.517
SMILES: [N-]=[N+]=NC(=O)c1ccc(C(N)=O)o1